# Isomers, calculated (isolated molecules, 298.15 K)

## C10H10O6S (±0.7 kcal/mol)

| isomer | ΔH relative to the lowest isomer listed (kcal/mol) |
| --- | --- |
| CS(=O)(=O)c1cccc(C(=O)OCC(=O)O)c1 | 1.3 |
| CS(=O)(=O)COC(=O)c1cccc(C(=O)O)c1 | 0.0 |

## C9H18N2O (±0.2 kcal/mol)

| isomer | ΔH relative to the lowest isomer listed (kcal/mol) |
| --- | --- |
| CC(=O)N[C@@H]1CCC[C@@H](CN)C1 | 1.0 |
| CC(=O)N[C@@H]1CCC[C@H](CN)C1 | 0.0 |